**Computed effects of one substituent (isolated molecules, 298.15 K, machine-learned potential, ±2 kJ/mol)**

Bond dissociation enthalpy

substituent,molecule,product,bond dissociation enthalpy (kJ/mol)
cyano,N#CC(N)(C#N)CCl,N#C[C](N)C#N + [CH2]Cl,263.4
chloromethyl,N#CC(N)(CCl)CCl,N#C[C](N)CCl + [CH2]Cl,291.9
H,N#CC(N)CCl,N#C[CH]N + [CH2]Cl,299.5
methyl,CC(N)(C#N)CCl,C[C](N)C#N + [CH2]Cl,300.7
difluoromethyl,N#CC(N)(CCl)C(F)F,N#C[C](N)C(F)F + [CH2]Cl,301.7
phenoxy,N#CC(N)(CCl)Oc1ccccc1,N#C[C](N)Oc1ccccc1 + [CH2]Cl,314.1

substituent,molecule,product,bond dissociation enthalpy (kJ/mol)
tert-butyl,CC(C)(C)CC(O)C#N,CC(C)(C)C[C](O)C#N + [H],349.0
trimethylsilyl,C[Si](C)(C)CC(O)C#N,C[Si](C)(C)C[C](O)C#N + [H],349.3
dimethylamino,CN(C)CC(O)C#N,CN(C)C[C](O)C#N + [H],352.6
silyl,N#CC(O)C[SiH3],N#C[C](O)C[SiH3] + [H],353.0
2-oxopropyl,CC(=O)CCC(O)C#N,CC(=O)CC[C](O)C#N + [H],353.9
carboxymethyl,N#CC(O)CCC(=O)O,N#C[C](O)CCC(=O)O + [H],354.5
aminomethyl,N#CC(O)CCN,N#C[C](O)CCN + [H],354.8
isopropyl,CC(C)CC(O)C#N,CC(C)C[C](O)C#N + [H],356.1
dihydroxyboryl,N#CC(O)CB(O)O,N#C[C](O)CB(O)O + [H],356.2
carbamoyl,N#CC(O)CC(N)=O,N#C[C](O)CC(N)=O + [H],356.2
methylthio,CSCC(O)C#N,CSC[C](O)C#N + [H],356.4
H,CC(O)C#N,C[C](O)C#N + [H],356.6
trifluoromethyl,N#CC(O)CC(F)(F)F,N#C[C](O)CC(F)(F)F + [H],357.3
ethyl,CCCC(O)C#N,CCC[C](O)C#N + [H],357.6
cyclobutyl,N#CC(O)CC1CCC1,N#C[C](O)CC1CCC1 + [H],357.7
acetyl,CC(=O)CC(O)C#N,CC(=O)C[C](O)C#N + [H],358.2
methyl,CCC(O)C#N,CC[C](O)C#N + [H],359.0
isopropenyl,C=C(C)CC(O)C#N,C=C(C)C[C](O)C#N + [H],359.1
formyl,N#CC(O)CC=O,N#C[C](O)CC=O + [H],359.7
methoxycarbonyl,COC(=O)CC(O)C#N,COC(=O)C[C](O)C#N + [H],360.3
cyclopropyl,N#CC(O)CC1CC1,N#C[C](O)CC1CC1 + [H],360.6
fluoromethyl,N#CC(O)CCF,N#C[C](O)CCF + [H],360.7
carboxy,N#CC(O)CC(=O)O,N#C[C](O)CC(=O)O + [H],361.0
methoxy,COCC(O)C#N,COC[C](O)C#N + [H],361.1
difluoromethyl,N#CC(O)CC(F)F,N#C[C](O)CC(F)F + [H],362.0
chloro,N#CC(O)CCl,N#C[C](O)CCl + [H],362.6
benzyl,N#CC(O)CCc1ccccc1,N#C[C](O)CCc1ccccc1 + [H],362.6
chloromethyl,N#CC(O)CCCl,N#C[C](O)CCCl + [H],362.8
2-furyl,N#CC(O)Cc1ccco1,N#C[C](O)Cc1ccco1 + [H],363.4
4-pyridyl,N#CC(O)Cc1ccncc1,N#C[C](O)Cc1ccncc1 + [H],363.7
cyanomethyl,N#CCCC(O)C#N,N#CCC[C](O)C#N + [H],363.8
4-(trifluoromethyl)phenyl,N#CC(O)Cc1ccc(C(F)(F)F)cc1,N#C[C](O)Cc1ccc(C(F)(F)F)cc1 + [H],363.9
mercapto,N#CC(O)CS,N#C[C](O)CS + [H],364.0
4-aminophenyl,N#CC(O)Cc1ccc(N)cc1,N#C[C](O)Cc1ccc(N)cc1 + [H],364.6
4-chlorophenyl,N#CC(O)Cc1ccc(Cl)cc1,N#C[C](O)Cc1ccc(Cl)cc1 + [H],364.7
propynyl,CC#CCC(O)C#N,CC#CC[C](O)C#N + [H],365.0
ethynyl,C#CCC(O)C#N,C#CC[C](O)C#N + [H],365.4
vinyl,C=CCC(O)C#N,C=CC[C](O)C#N + [H],365.5
phenyl,N#CC(O)Cc1ccccc1,N#C[C](O)Cc1ccccc1 + [H],365.6
4-methoxyphenyl,COc1ccc(CC(O)C#N)cc1,COc1ccc(C[C](O)C#N)cc1 + [H],365.7

Oxidation of the sulfur atom with hydrogen peroxide with OO

substituent,molecule,product,reaction enthalpy (kJ/mol)
2-oxopropyl,C#CCCSCCC(C)=O,C#CCCS(=O)CCC(C)=O + O,-222.0
H,C#CCCSC,C#CCCS(C)=O + O,-218.7
ethynyl,C#CCCSCC#C,C#CCCS(=O)CC#C + O,-217.4
cyclopropyl,C#CCCSCC1CC1,C#CCCS(=O)CC1CC1 + O,-215.8
propynyl,C#CCCSCC#CC,C#CCCS(=O)CC#CC + O,-214.4
trifluoromethoxy,C#CCCSCOC(F)(F)F,C#CCCS(=O)COC(F)(F)F + O,-200.3
fluoro,C#CCCSCF,C#CCCS(=O)CF + O,-194.9